**Calculated enthalpies of isomers (isolated molecules, 298.15 K)**

C7H9NOS (±0.2 kcal/mol):

isomer	enthalpy above the lowest of these (kcal/mol)
CO[N@]1C[C@H]1c1cccs1	0.0
CO[N@]1C[C@@H]1c1cccs1	0.9

C6H8FNO3 (±0.5 kcal/mol):

isomer	enthalpy above the lowest of these (kcal/mol)
CC(=O)N/C=C\C(=O)OCF	0.0
NC(=O)/C(O)=C/C(=O)CCF	3.1
NC(=O)C(=O)/C=C/[C@H](O)CF	19.3
C=CO[C@H](/C=C/CF)[N+](=O)[O-]	112.9
C=C[C@H](CF)O/C=C/[N+](=O)[O-]	113.6
C=C[C@H](O/C=C/CF)[N+](=O)[O-]	113.8

C13H13FO3 (±0.3 kcal/mol):

isomer	enthalpy above the lowest of these (kcal/mol)
CC(=O)C[C@H]1C(=O)OC[C@H]1c1ccc(F)cc1	0.0
CC(=O)C[C@H]1C(=O)OC[C@@H]1c1ccc(F)cc1	1.6

C10H16O (±0.5 kcal/mol):

isomer	enthalpy above the lowest of these (kcal/mol)
CC(=O)[C@H]1C[C@@H]2CCC[C@H]1C2	0.0
O=C[C@H]1CC[C@@H](C2CCC2)C1	29.5
C1C[C@H]2C[C@@H](C1)[C@H]([C@@H]1CO1)C2	29.8
C=CC[C@H]1CC[C@@H]1CC(C)=O	36.3
CC(=O)C[C@H]1CC[C@@H]1C1CC1	42.3
C1CC1[C@H]1CC[C@@H]([C@@H]2CO2)C1	54.4

C10H17O3P (±0.2 kcal/mol):

isomer	enthalpy above the lowest of these (kcal/mol)
C#C[C@H]1CCC[C@H](P(=O)(OC)OC)C1	0.0
C#C[C@H]1CCC[C@@H](P(=O)(OC)OC)C1	0.1

C9H12F5N3O2S (±0.9 kcal/mol):

isomer	enthalpy above the lowest of these (kcal/mol)
CC(C)(C)n1c(S(N)(=O)=O)nc(C(F)(F)F)c1C(F)F	0.0
O=[N+]([O-])C(F)(F)N1CCCC[C@H]1S[C@]1(C(F)(F)F)CN1	75.1